## Electron affinities of radicals (calculated, gas phase, 298.15 K, machine-learned potential, ±2 kJ/mol)

radical	anion	electron affinity (kJ/mol)
C#CCC=Cc1cccc(C([NH])=O)c1	C#CCC=Cc1cccc(C([NH-])=O)c1	303.1
[C]#CCC=Cc1cccc(C(N)=O)c1	[C-]#CCC=Cc1cccc(C(N)=O)c1	357.3